A relaxed molecule, calculated positions (Å). Atoms in no particular order

atom x y z
C1 0.101 1.857 0.649
H2 -1.251 -1.118 1.810
H3 -0.788 0.660 -2.726
H4 0.124 -2.407 -2.609
H5 0.773 0.823 3.052
C6 0.619 -0.498 -0.103
C7 -1.071 0.016 -1.890
C8 -1.272 -0.072 1.508
H9 1.523 -1.056 0.128
H10 1.091 2.177 0.323
H11 -0.600 2.069 -0.157
H12 -1.583 0.525 2.367
H13 2.095 0.509 1.923
F14 -1.966 -0.926 -2.399
C15 0.115 0.375 1.035
H16 1.120 -0.831 2.538
C17 0.132 -0.680 -1.336
C18 0.801 -1.608 -2.311
H19 -1.609 0.601 -1.154
H20 1.696 -2.049 -1.878
H21 1.083 -1.072 -3.220
C22 1.086 0.208 2.208
H23 -0.188 2.463 1.509
H24 -2.030 0.033 0.734

Bonds of each atom but hydrogen, with their lengths:
C1: H10 1.090, H11 1.089, C15 1.532, H23 1.091
C6: H9 1.087, C15 1.520, C17 1.338
C7: H3 1.093, F14 1.396, C17 1.496, H19 1.083
C8: H2 1.089, H12 1.091, C15 1.532, H24 1.088
F14: C7 1.396
C15: C1 1.532, C6 1.520, C8 1.532, C22 1.532
C17: C6 1.338, C7 1.496, C18 1.503
C18: H4 1.089, C17 1.503, H20 1.088, H21 1.092
C22: H5 1.090, H13 1.091, C15 1.532, H16 1.091

Double bond: C6=C17

SMILES: C/C(=C/C(C)(C)C)CF

Atoms in the order of the SMILES: C18, C17, C6, C15, C1, C22, C8, C7, F14